**Calculated conformers (isolated molecules, atoms numbered as in the SMILES, hydrogens last, from a machine-learned potential, ±0.1 kcal/mol)**

CC[C@]1([N+](=O)[O-])CC[C@]2(COC3CCOCC3)[C@H](N)OC[C@H]21

| conformer | shape | relative energy (kcal/mol) |
| --- | --- | --- |
| 1 | C1-C2-C3-N4 56°; C2-C3-N4-O5 67°; C8-C9-C10-O11 -67°; C9-C10-O11-C12 174°; C10-O11-C12-C13 165°; O11 on C12 equatorial | 0.00 |
| 2 | C1-C2-C3-N4 -174°; C2-C3-N4-O5 -81°; C8-C9-C10-O11 44°; C9-C10-O11-C12 -178°; C10-O11-C12-C13 167°; O11 on C12 equatorial | 0.50 |
| 3 | C1-C2-C3-N4 -60°; C2-C3-N4-O5 -72°; C8-C9-C10-O11 -68°; C9-C10-O11-C12 -176°; C10-O11-C12-C13 77°; O11 on C12 equatorial | 0.51 |
| 4 | C1-C2-C3-N4 56°; C2-C3-N4-O5 -109°; C8-C9-C10-O11 -68°; C9-C10-O11-C12 -174°; C10-O11-C12-C13 -58°; O11 on C12 equatorial | 2.09 |
| 5 | C1-C2-C3-N4 57°; C2-C3-N4-O5 -109°; C8-C9-C10-O11 -97°; C9-C10-O11-C12 66°; C10-O11-C12-C13 66°; O11 on C12 equatorial | 3.15 |

CC[C@]1([N+](=O)[O-])CC[C@]2(COC3CCOCC3)[C@@H](N)OC[C@@H]21

| conformer | shape | relative energy (kcal/mol) |
| --- | --- | --- |
| 1 | C1-C2-C3-N4 54°; C2-C3-N4-O5 66°; C8-C9-C10-O11 57°; C9-C10-O11-C12 167°; C10-O11-C12-C13 -171°; O11 on C12 equatorial | 0.00 |
| 2 | C1-C2-C3-N4 53°; C2-C3-N4-O5 -111°; C8-C9-C10-O11 64°; C9-C10-O11-C12 -157°; C10-O11-C12-C13 -64°; O11 on C12 equatorial | 0.38 |
| 3 | C1-C2-C3-N4 -60°; C2-C3-N4-O5 105°; C8-C9-C10-O11 37°; C9-C10-O11-C12 165°; C10-O11-C12-C13 -175°; O11 on C12 equatorial | 0.72 |
| 4 | C1-C2-C3-N4 -67°; C2-C3-N4-O5 109°; C8-C9-C10-O11 168°; C9-C10-O11-C12 -165°; C10-O11-C12-C13 72°; O11 on C12 equatorial; hydrogen bond N19-H···O11 1.95 Å | 3.37 |
| 5 | C1-C2-C3-N4 169°; C2-C3-N4-O5 -93°; C8-C9-C10-O11 58°; C9-C10-O11-C12 159°; C10-O11-C12-C13 -169°; O11 on C12 equatorial | 4.22 |